Conformers (calculated, gas phase, atoms numbered as in the SMILES, hydrogens last, ±0.004 eV)

OB(O)c1cc(B(O)O)[nH]n1:

conformer: shape | relative energy (eV)
1: H12-O1-B2-O3 -180°; O1-B2-O3-H13 180°; O1-B2-C4-C5 1°; C5-C6-B7-O8 -179°; C6-B7-O8-H15 -180° | 0.000
2: H12-O1-B2-O3 0°; O1-B2-O3-H13 180°; O1-B2-C4-C5 1°; C5-C6-B7-O8 -180°; C6-B7-O8-H15 -180° | 0.005
3: H12-O1-B2-O3 -180°; O1-B2-O3-H13 180°; O1-B2-C4-C5 0°; C5-C6-B7-O8 -179°; C6-B7-O8-H15 -180° | 0.103

OB(O)c1cc([C@H]2CO2)[nH]n1:

1: H12-O1-B2-O3 0°; O1-B2-O3-H13 180°; O1-B2-C4-C5 0°; C5-C6-C7-C8 120° | 0.000
2: H12-O1-B2-O3 -180°; O1-B2-O3-H13 1°; O1-B2-C4-C5 -179°; C5-C6-C7-C8 -48° | 0.100
3: H12-O1-B2-O3 180°; O1-B2-O3-H13 180°; O1-B2-C4-C5 -1°; C5-C6-C7-C8 121° | 0.118

OB(O)c1cc(O)n[nH]1:

1: H10-O1-B2-O3 0°; O1-B2-O3-H11 180°; O1-B2-C4-C5 179°; C5-C6-O7-H13 -179° | 0.000
2: H10-O1-B2-O3 0°; O1-B2-O3-H11 0°; O1-B2-C4-C5 -180°; C5-C6-O7-H13 -180° | 0.126
3: H10-O1-B2-O3 -179°; O1-B2-O3-H11 0°; O1-B2-C4-C5 -178°; C5-C6-O7-H13 180° | 0.150

OB(O)c1cc(Oc2ccccc2)n[nH]1:

1: H16-O1-B2-O3 -180°; O1-B2-O3-H17 0°; O1-B2-C4-C5 2°; C5-C6-O7-C8 -54°; C6-O7-C8-C9 155° | 0.000
2: H16-O1-B2-O3 0°; O1-B2-O3-H17 -180°; O1-B2-C4-C5 178°; C5-C6-O7-C8 -148°; C6-O7-C8-C9 35° | 0.002
3: H16-O1-B2-O3 0°; O1-B2-O3-H17 0°; O1-B2-C4-C5 -179°; C5-C6-O7-C8 -85°; C6-O7-C8-C9 168° | 0.115
4: H16-O1-B2-O3 0°; O1-B2-O3-H17 0°; O1-B2-C4-C5 179°; C5-C6-O7-C8 44°; C6-O7-C8-C9 -149° | 0.121
5: H16-O1-B2-O3 -175°; O1-B2-O3-H17 -170°; O1-B2-C4-C5 30°; C5-C6-O7-C8 -38°; C6-O7-C8-C9 142° | 0.208

OB(O)c1cc[nH]n1:

1: H9-O1-B2-O3 0°; O1-B2-O3-H10 180°; O1-B2-C4-C5 1° | 0.000
2: H9-O1-B2-O3 -180°; O1-B2-O3-H10 180°; O1-B2-C4-C5 1° | 0.112
3: H9-O1-B2-O3 180°; O1-B2-O3-H10 0°; O1-B2-C4-C5 -1° | 0.211

OB(O)c1ccn[nH]1:

1: H9-O1-B2-O3 180°; O1-B2-O3-H10 0°; O1-B2-C4-C5 0° | 0.000
2: H9-O1-B2-O3 0°; O1-B2-O3-H10 0°; O1-B2-C4-C5 1° | 0.122
3: H9-O1-B2-O3 0°; O1-B2-O3-H10 -179°; O1-B2-C4-C5 1° | 0.145